**Effects of one substituent, calculated (gas phase, 298.15 K, machine-learned potential, ±2 kJ/mol)**

**Bond dissociation enthalpy**

| substituent | molecule | product | bond dissociation enthalpy (kJ/mol) |
| --- | --- | --- | --- |
| aminomethyl | NCCc1ccccc1 | [CH2]CN + [c]1ccccc1 | 434 |
| dimethylamino | CN(C)Cc1ccccc1 | [CH2]N(C)C + [c]1ccccc1 | 397 |
| 2-oxopropyl | CC(=O)CCc1ccccc1 | [CH2]CC(C)=O + [c]1ccccc1 | 431 |
| methoxymethyl | COCCc1ccccc1 | [CH2]COC + [c]1ccccc1 | 433 |
| phenoxy | c1ccc(COc2ccccc2)cc1 | [c]1ccccc1 + [CH2]Oc1ccccc1 | 419 |
| chloromethyl | ClCCc1ccccc1 | [CH2]CCl + [c]1ccccc1 | 429 |
| 2-thienyl | c1ccc(Cc2cccs2)cc1 | [c]1ccccc1 + [CH2]c1cccs1 | 367 |
| 4-aminophenyl | Nc1ccc(Cc2ccccc2)cc1 | [CH2]c1ccc(N)cc1 + [c]1ccccc1 | 374 |

| substituent | molecule | product | bond dissociation enthalpy (kJ/mol) |
| --- | --- | --- | --- |
| aminomethyl | NCc1cc2ccc(C=O)cc2o1 | NCc1cc2c[c]c(C=O)cc2o1 + [H] | 476 |
| carboxy | O=Cc1ccc2cc(C(=O)O)oc2c1 | O=Cc1[c]cc2cc(C(=O)O)oc2c1 + [H] | 478 |
| methoxycarbonyl | COC(=O)c1cc2ccc(C=O)cc2o1 | COC(=O)c1cc2c[c]c(C=O)cc2o1 + [H] | 478 |
| benzyl | O=Cc1ccc2cc(Cc3ccccc3)oc2c1 | O=Cc1[c]cc2cc(Cc3ccccc3)oc2c1 + [H] | 476 |
| tert-butyl | CC(C)(C)c1cc2ccc(C=O)cc2o1 | CC(C)(C)c1cc2c[c]c(C=O)cc2o1 + [H] | 476 |
| fluoro | O=Cc1ccc2cc(F)oc2c1 | O=Cc1[c]cc2cc(F)oc2c1 + [H] | 477 |
| mercapto | O=Cc1ccc2cc(S)oc2c1 | O=Cc1[c]cc2cc(S)oc2c1 + [H] | 477 |
| acetoxy | CC(=O)Oc1cc2ccc(C=O)cc2o1 | CC(=O)Oc1cc2c[c]c(C=O)cc2o1 + [H] | 476 |

**Oxime formation with NO**

| substituent | molecule | product | reaction enthalpy (kJ/mol) |
| --- | --- | --- | --- |
| cyanomethyl | N#CCC(O)C(=O)C[N+](=O)[O-] | N#CCC(O)C(C[N+](=O)[O-])=NO + O | -62 |
| 4-methoxyphenyl | COc1ccc(C(O)C(=O)C[N+](=O)[O-])cc1 | COc1ccc(C(O)C(C[N+](=O)[O-])=NO)cc1 + O | -50 |
| ethynyl | C#CC(O)C(=O)C[N+](=O)[O-] | C#CC(O)C(C[N+](=O)[O-])=NO + O | -52 |
| cyclobutyl | O=C(C[N+](=O)[O-])C(O)C1CCC1 | O=[N+]([O-])CC(=NO)C(O)C1CCC1 + O | -55 |
| H | O=C(CO)C[N+](=O)[O-] | O=[N+]([O-])CC(CO)=NO + O | -55 |
| 2-hydroxyethyl | O=C(C[N+](=O)[O-])C(O)CCO | O=[N+]([O-])CC(=NO)C(O)CCO + O | -48 |
| isopropenyl | C=C(C)C(O)C(=O)C[N+](=O)[O-] | C=C(C)C(O)C(C[N+](=O)[O-])=NO + O | -54 |